# Conformers (calculated, gas phase, atoms numbered as in the SMILES, hydrogens last, ±0.4 kJ/mol)

## C=C[C@H]1CCC[C@H](C[C@@H]2CCN[C@H]2C(=O)OC)C1

| conformer | shape | energy above the lowest (kJ/mol) |
| --- | --- | --- |
| 1 | C1-C2-C3-C4 11°; C6-C7-C8-C9 174°; C7-C8-C9-C10 -60°; N12-C13-C14-O15 6°; C13-C14-O16-C17 -179°; C2 on C3 axial; C8 on C7 equatorial | 0.0 |
| 2 | C1-C2-C3-C4 -122°; C6-C7-C8-C9 67°; C7-C8-C9-C10 -174°; N12-C13-C14-O15 3°; C13-C14-O16-C17 -180°; C2 on C3 equatorial; C8 on C7 axial | 2.0 |
| 3 | C1-C2-C3-C4 11°; C6-C7-C8-C9 55°; C7-C8-C9-C10 172°; N12-C13-C14-O15 4°; C13-C14-O16-C17 179°; C2 on C3 axial; C8 on C7 equatorial | 4.5 |
| 4 | C1-C2-C3-C4 119°; C6-C7-C8-C9 54°; C7-C8-C9-C10 172°; N12-C13-C14-O15 5°; C13-C14-O16-C17 -180°; C2 on C3 axial; C8 on C7 equatorial | 4.6 |
| 5 | C1-C2-C3-C4 11°; C6-C7-C8-C9 59°; C7-C8-C9-C10 42°; N12-C13-C14-O15 4°; C13-C14-O16-C17 -179°; C2 on C3 axial; C8 on C7 equatorial | 9.5 |

## C=Cc1cnc(S)nc1

| conformer | shape | energy above the lowest (kJ/mol) |
| --- | --- | --- |
| 1 | C1-C2-C3-C4 171°; N5-C6-S7-H14 0° | 0.0 |
| 2 | C1-C2-C3-C4 -170°; N5-C6-S7-H14 180° | 0.1 |